**Geometry, computed (isolated molecules, Å, at the energy minimum)**

**CC(=O)/C=C/C=C/C=C/c1ccc(C#N)cc1, C15H13NO**

Rotational constants (GHz): 2.823, 0.099, 0.096

30
CC(=O)/C=C/C=C/C=C/c1ccc(C#N)cc1 C15H13NO
H 5.882 1.066 1.036
H -0.785 -1.195 1.527
H 3.850 2.008 -2.111
C -3.371 -1.542 1.444
H 6.023 -0.361 0.014
C -3.378 -0.015 -0.415
H -5.285 -2.314 2.039
H 1.451 -0.487 0.949
H -2.831 -2.088 2.206
C 4.205 1.436 -1.262
H -0.746 0.623 -0.937
H -5.298 0.405 -1.269
C -0.367 0.055 -0.095
C -4.752 -0.138 -0.513
C -5.444 -0.971 0.373
C 3.343 0.767 -0.474
O 6.365 2.108 -1.828
C -6.868 -1.101 0.268
N -8.018 -1.205 0.182
H -2.862 0.635 -1.105
C -2.660 -0.718 0.563
C 1.916 0.754 -0.685
C -4.748 -1.673 1.355
C 6.270 0.698 0.086
H 7.347 0.824 0.061
C 5.666 1.466 -1.064
H 3.715 0.200 0.372
C -1.209 -0.633 0.701
C 1.059 0.077 0.109
H 1.531 1.318 -1.528

**CC(=O)/C=C/C=C\C=C\c1ccc(C#N)cc1, C15H13NO**

Rotational constants (GHz): 1.070, 0.134, 0.120

30
CC(=O)/C=C/C=C\C=C\c1ccc(C#N)cc1 C15H13NO
C -5.283 -0.481 3.356
C -1.445 -2.299 0.734
C 0.381 -0.964 -0.316
H -0.038 -0.032 0.041
C -0.306 -2.190 0.010
C 1.979 1.517 -1.000
N 5.237 4.444 -3.033
H 2.497 3.596 -1.062
C 3.375 0.052 -2.300
C -3.309 -1.355 2.023
O -3.603 0.949 2.452
H -1.819 -0.186 1.181
H -5.706 0.438 3.747
H 3.622 -0.942 -2.648
H 1.150 1.683 -0.328
C 3.821 2.413 -2.269
H -3.726 -2.341 2.192
H 1.896 -1.905 -1.406
C 4.604 3.536 -2.691
H -5.071 -1.173 4.172
C 4.140 1.130 -2.715
C -4.019 -0.185 2.594
H -1.849 -3.290 0.900
C 2.282 0.222 -1.443
H 0.145 -3.101 -0.367
H 4.980 0.987 -3.379
C 1.510 -0.954 -1.052
H -6.002 -0.970 2.698
C 2.736 2.601 -1.407
C -2.178 -1.200 1.312

**N#C[C@@](N)(CO)CCF, C5H9FN2O**

Rotational constants (GHz): 1.927, 1.319, 0.994

18
N#C[C@@](N)(CO)CCF C5H9FN2O
H -0.752 2.469 0.082
N -0.758 0.147 1.363
H -0.450 -0.725 1.772
H -0.644 0.877 2.054
H -0.253 1.840 -1.495
C 0.105 -0.779 -0.741
C 0.008 0.458 0.158
F 0.498 -2.416 0.953
H 2.009 -1.514 -0.012
H 0.489 -0.467 -1.714
C 1.006 -1.878 -0.231
N 2.430 1.351 0.700
C 1.370 0.954 0.459
H 1.063 -2.689 -0.954
O -2.057 1.171 -0.874
H -0.903 -1.160 -0.892
H -2.405 0.775 -0.066
C -0.753 1.584 -0.563

**C=C/C=C(\C(=O)C=O)c1cccs1, C10H8O2S**

Rotational constants (GHz): 0.990, 0.548, 0.410

21
C=C/C=C(\C(=O)C=O)c1cccs1 C10H8O2S
H 2.618 2.127 1.208
C 1.637 1.625 1.226
C -1.540 2.465 -1.775
C -0.381 1.767 -1.348
C -0.006 -1.544 0.275
S -2.366 0.554 -0.295
O 2.680 -0.196 0.192
C -0.668 0.692 -0.544
O 0.714 2.003 1.899
C 0.447 -3.792 1.087
C 0.855 -2.530 0.892
C -2.688 1.912 -1.283
H -1.524 3.331 -2.418
H 1.852 -2.232 1.186
H -0.541 -4.112 0.784
H 1.091 -4.526 1.547
C 1.608 0.326 0.418
C 0.285 -0.244 0.046
H -0.995 -1.891 -0.009
H -3.703 2.234 -1.445
H 0.625 2.030 -1.645

**CC(=O)Cc1ccc(F)o1, C7H7FO2**

Rotational constants (GHz): 2.799, 0.780, 0.717

17
CC(=O)Cc1ccc(F)o1 C7H7FO2
O -1.414 0.029 -0.575
C 1.046 -1.735 -0.180
H 1.859 -0.029 -1.144
H -0.092 -1.213 1.549
H 0.850 2.355 -0.175
C 0.888 -0.526 -1.099
H 1.572 -0.666 1.601
C -0.042 1.757 -0.227
H -1.723 3.112 0.485
C -2.125 1.068 -0.118
C -1.378 2.163 0.122
F -3.409 0.836 0.010
O 1.282 -2.824 -0.647
H 1.204 -2.399 1.837
H 0.660 -0.901 -2.096
C -0.108 0.470 -0.643
C 0.932 -1.496 1.301

**COC[C@@H]1[C@@H]2CCC[C@@H]21, C8H14O**

Rotational constants (GHz): 2.820, 1.275, 1.207

23
COC[C@@H]1[C@@H]2CCC[C@@H]21 C8H14O
C 0.629 -2.431 1.245
H -2.202 -0.534 -0.589
H -0.818 -0.112 -2.578
H 0.243 -1.181 -1.660
C -1.116 1.337 0.047
C -0.259 -0.215 -1.646
H -1.991 1.902 0.331
H 0.607 -2.523 2.336
H -0.397 -2.457 0.869
O 1.294 -1.253 0.853
H 0.670 -0.167 2.484
H 0.644 2.630 -0.085
C -1.234 -0.062 -0.498
H 1.184 -3.267 0.828
H -1.488 -0.084 1.649
C -0.733 0.157 0.912
H 1.604 0.600 -0.927
C 0.682 -0.094 1.390
H 1.105 1.299 -2.451
C -0.019 2.044 -0.724
C 0.740 0.942 -1.490
H -0.486 2.738 -1.424
H 1.340 0.731 1.128